Calculated geometry and vibrations (isolated molecules, Å, at the energy minimum):

C=C(CO/C=C/Cc1ccccc1)[C@H]1CO1, C14H16O2

32
C14H16O2
C 2.0851 -1.8181 1.3888
C 1.2317 -2.2547 0.4635
C 0.0481 -3.1171 0.8162
O -1.0848 -2.8964 -0.0134
C -1.7082 -1.6959 0.1032
C -1.4128 -0.6911 0.9294
C -2.1303 0.6273 0.8491
C -1.2284 1.6712 0.2352
C -0.2260 2.2760 0.9934
C 0.6644 3.1713 0.4113
C 0.5608 3.4783 -0.9419
C -0.4403 2.8872 -1.7048
C -1.3257 1.9885 -1.1184
C 1.4219 -1.9645 -0.9795
C 1.3252 -0.5907 -1.4870
O 2.5927 -1.2367 -1.3359
H 1.9141 -2.0138 2.4391
H 2.9697 -1.2687 1.1027
H 0.2936 -4.1657 0.6524
H -0.2181 -2.9842 1.8679
H -2.5254 -1.6287 -0.6032
H -0.5739 -0.7542 1.6082
H -3.0326 0.5206 0.2454
H -2.4408 0.9508 1.8444
H -0.1384 2.0385 2.0465
H 1.4372 3.6298 1.0124
H 1.2516 4.1740 -1.3961
H -0.5316 3.1247 -2.7557
H -2.0975 1.5230 -1.7185
H 1.1694 -2.7691 -1.6618
H 1.1308 0.2080 -0.7818
H 1.0185 -0.4194 -2.5111

Harmonic vibrations (cm^-1): 27, 30, 39, 58, 86, 106, 156, 186, 205, 254, 260, 290, 337, 356, 377, 409, 426, 497, 506, 583, 611, 629, 672, 710, 742, 767, 773, 798, 844, 857, 876, 898, 912, 932, 934, 959, 969, 986, 999, 1004, 1019, 1027, 1049, 1054, 1078, 1102, 1115, 1160, 1166, 1171, 1176, 1198, 1227, 1235, 1276, 1280, 1297, 1312, 1332, 1340, 1360, 1374, 1391, 1435, 1454, 1487, 1488, 1497, 1521, 1531, 1632, 1651, 1700, 1709, 3033, 3038, 3088, 3098, 3109, 3136, 3146, 3166, 3168, 3185, 3186, 3194, 3197, 3207, 3212, 3245
Zero-point energy: 702 kJ/mol
Entropy at 298.15 K (vibrations below 60 cm^-1 counted as 60): 515.9 J/(mol K)
Rotational constants (GHz): 0.772, 0.389, 0.322

FC(F)(F)c1ccc(CC(=S)OCCl)cc1, C10H8ClF3OS

24
C10H8ClF3OS
F 2.5395 1.7884 3.1088
C 2.2605 0.4803 3.0744
F 1.8895 0.1333 4.3166
F 3.4015 -0.1653 2.8155
C 1.1910 0.1657 2.0720
C 0.1175 1.0399 1.9286
C -0.8995 0.7367 1.0364
C -0.8540 -0.4370 0.2841
C -1.9527 -0.7319 -0.7109
C -1.7069 0.0465 -1.9755
S -2.4300 1.4464 -2.3600
O -0.7619 -0.5850 -2.7014
C -0.2590 0.0521 -3.8498
Cl 1.0130 1.2097 -3.4223
C 0.2274 -1.2998 0.4322
C 1.2489 -1.0050 1.3277
H 0.0829 1.9523 2.5063
H -1.7312 1.4174 0.9128
H -1.9646 -1.7952 -0.9496
H -2.9186 -0.4400 -0.3093
H 0.1883 -0.7248 -4.4553
H -1.0426 0.5973 -4.3649
H 0.2743 -2.2054 -0.1570
H 2.0866 -1.6768 1.4406

Harmonic vibrations (cm^-1): 8, 17, 22, 40, 63, 83, 125, 162, 231, 266, 307, 312, 367, 393, 400, 409, 423, 505, 559, 585, 591, 604, 645, 669, 725, 760, 766, 790, 834, 854, 871, 925, 976, 991, 1007, 1039, 1058, 1091, 1119, 1138, 1177, 1206, 1207, 1218, 1232, 1272, 1303, 1335, 1342, 1352, 1359, 1385, 1450, 1482, 1484, 1558, 1632, 1668, 3071, 3113, 3144, 3185, 3188, 3201, 3208, 3215
Zero-point energy: 435 kJ/mol
Entropy at 298.15 K (vibrations below 60 cm^-1 counted as 60): 522.9 J/(mol K)
Rotational constants (GHz): 0.771, 0.198, 0.183

CC(C)CCc1ccc(N)cc1, C11H17N

29
C11H17N
C -2.2292 -1.2379 -2.1982
C -1.1945 -0.2649 -1.6465
C -0.5927 0.5619 -2.7766
C -1.8292 0.6153 -0.5722
C -0.8556 1.5424 0.1628
C 0.2279 0.7909 0.8879
C -0.0652 0.0440 2.0299
C 0.9118 -0.6868 2.6901
C 2.2276 -0.6931 2.2231
N 3.2029 -1.4777 2.8502
C 2.5323 0.0484 1.0831
C 1.5435 0.7768 0.4317
H -1.7902 -1.8960 -2.9483
H -2.6479 -1.8590 -1.4061
H -3.0516 -0.6956 -2.6696
H -0.3928 -0.8444 -1.1795
H -1.3547 1.2007 -3.2292
H 0.2183 1.2011 -2.4301
H -0.1926 -0.0853 -3.5573
H -2.6195 1.2172 -1.0324
H -2.3169 -0.0292 0.1646
H -0.4023 2.2418 -0.5410
H -1.4220 2.1442 0.8767
H -1.0776 0.0361 2.4151
H 0.6567 -1.2569 3.5744
H 3.0186 -1.6537 3.8240
H 4.1424 -1.1406 2.7196
H 3.5461 0.0523 0.7033
H 1.8064 1.3484 -0.4496

Harmonic vibrations (cm^-1): 25, 51, 58, 133, 169, 227, 238, 262, 268, 327, 336, 386, 404, 416, 417, 463, 494, 561, 648, 653, 725, 744, 778, 829, 835, 847, 898, 919, 929, 951, 968, 970, 993, 1030, 1036, 1086, 1129, 1144, 1150, 1198, 1199, 1222, 1236, 1271, 1302, 1330, 1344, 1355, 1366, 1382, 1399, 1405, 1421, 1471, 1481, 1492, 1498, 1502, 1511, 1519, 1560, 1634, 1658, 1676, 3009, 3023, 3023, 3031, 3038, 3055, 3084, 3094, 3100, 3107, 3113, 3161, 3164, 3178, 3182, 3563, 3664
Zero-point energy: 679 kJ/mol
Entropy at 298.15 K (vibrations below 60 cm^-1 counted as 60): 460.2 J/(mol K)
Rotational constants (GHz): 1.811, 0.461, 0.451

C[C@@H]1CC[C@H](C(F)(F)F)CC1, C8H13F3

24
C8H13F3
C -1.4023 0.9547 1.6900
C -0.1059 0.1502 1.6786
C 1.0214 0.8870 0.9519
C 0.7975 0.9627 -0.5558
C 0.6126 -0.4368 -1.1404
C 0.3879 -0.3738 -2.6301
F -0.7266 0.3021 -2.9466
F 0.2681 -1.5955 -3.1693
F 1.4028 0.2313 -3.2638
C -0.5289 -1.1795 -0.4475
C -0.2939 -1.2366 1.0594
H -1.2495 1.9225 2.1681
H -1.7820 1.1402 0.6862
H -2.1790 0.4251 2.2423
H 0.2020 0.0123 2.7183
H 1.9642 0.3655 1.1409
H 1.1311 1.8942 1.3576
H -0.0890 1.5600 -0.7766
H 1.6423 1.4579 -1.0339
H 1.5392 -1.0035 -1.0097
H -0.6164 -2.1880 -0.8503
H -1.4683 -0.6672 -0.6634
H -1.1280 -1.7501 1.5411
H 0.6009 -1.8346 1.2531

Harmonic vibrations (cm^-1): 66, 76, 171, 198, 206, 243, 272, 342, 369, 396, 397, 461, 461, 562, 575, 611, 707, 779, 802, 824, 902, 905, 956, 974, 997, 1012, 1031, 1081, 1108, 1114, 1134, 1185, 1194, 1206, 1236, 1275, 1294, 1315, 1334, 1356, 1364, 1380, 1388, 1391, 1395, 1421, 1432, 1487, 1491, 1497, 1510, 1518, 1519, 3019, 3022, 3035, 3037, 3040, 3051, 3054, 3074, 3076, 3101, 3103, 3108, 3117
Zero-point energy: 537 kJ/mol
Entropy at 298.15 K (vibrations below 60 cm^-1 counted as 60): 415.9 J/(mol K)
Rotational constants (GHz): 2.102, 0.675, 0.630

O=C(O)C[C@H]1CC[C@@H](S)C1, C7H12O2S

22
C7H12O2S
O -2.3552 1.5338 1.4104
C -1.2908 1.5181 1.9711
O -1.0114 2.3256 3.0163
C -0.1312 0.6210 1.6385
C -0.3234 -0.1353 0.3390
C -0.3490 0.7624 -0.9161
C 0.3390 -0.0497 -2.0373
C 0.5944 -1.4338 -1.4274
S 1.9839 -2.2329 -2.2695
C 0.7975 -1.1332 0.0506
H -1.8081 2.8475 3.1738
H 0.7745 1.2301 1.6087
H -0.0097 -0.0651 2.4806
H -1.2686 -0.6795 0.3962
H 0.2015 1.6856 -0.7262
H -1.3666 1.0458 -1.1718
H -0.2548 -0.1124 -2.9466
H 1.2957 0.4035 -2.3033
H -0.2904 -2.0589 -1.5539
H 1.9393 -3.3905 -1.6003
H 0.7596 -2.0224 0.6800
H 1.7738 -0.6597 0.1871

Harmonic vibrations (cm^-1): 36, 44, 60, 92, 173, 195, 228, 306, 336, 392, 442, 486, 525, 605, 657, 667, 785, 811, 856, 875, 895, 912, 945, 987, 1006, 1014, 1088, 1111, 1138, 1155, 1192, 1199, 1236, 1264, 1282, 1296, 1303, 1312, 1348, 1351, 1352, 1388, 1434, 1464, 1492, 1496, 1519, 1816, 2702, 3030, 3040, 3042, 3050, 3054, 3063, 3086, 3099, 3108, 3128, 3772
Zero-point energy: 483 kJ/mol
Entropy at 298.15 K (vibrations below 60 cm^-1 counted as 60): 435.3 J/(mol K)
Rotational constants (GHz): 3.629, 0.450, 0.424

Cc1ccc(C(=C=O)Cc2ccncc2)cc1, C15H13NO

30
C15H13NO
C -1.2970 -3.8367 -2.1346
C -1.2202 -2.6436 -1.2252
C -1.6096 -2.7406 0.1140
C -1.5518 -1.6470 0.9600
C -1.0997 -0.4030 0.4986
C -1.0311 0.7709 1.3844
C -1.4298 0.6746 2.6403
O -1.7834 0.5972 3.7455
C -0.5234 2.1114 0.9132
C 0.9498 2.1431 0.5721
C 1.8660 1.2626 1.1334
C 3.2082 1.3720 0.7872
N 3.6888 2.2811 -0.0634
C 2.8010 3.1231 -0.5991
C 1.4414 3.0931 -0.3189
C -0.7077 -0.3032 -0.8358
C -0.7704 -1.4099 -1.6795
H -0.8318 -4.7087 -1.6762
H -2.3335 -4.0949 -2.3542
H -0.7934 -3.6408 -3.0790
H -1.9599 -3.6897 0.4991
H -1.8597 -1.7620 1.9927
H -1.0961 2.4240 0.0367
H -0.7154 2.8620 1.6827
H 1.5419 0.4912 1.8180
H 3.9336 0.6901 1.2119
H 3.1976 3.8543 -1.2919
H 0.7757 3.8006 -0.7959
H -0.3362 0.6335 -1.2271
H -0.4543 -1.3047 -2.7092

Harmonic vibrations (cm^-1): 19, 22, 25, 45, 62, 106, 119, 166, 224, 255, 294, 333, 376, 384, 409, 414, 442, 486, 500, 526, 603, 643, 650, 675, 714, 720, 750, 806, 816, 824, 831, 842, 887, 927, 954, 978, 981, 1004, 1008, 1009, 1035, 1059, 1065, 1090, 1106, 1141, 1210, 1214, 1223, 1242, 1247, 1256, 1285, 1310, 1322, 1350, 1375, 1407, 1418, 1444, 1452, 1477, 1495, 1503, 1530, 1558, 1611, 1617, 1646, 1665, 2167, 3032, 3038, 3073, 3103, 3127, 3158, 3168, 3173, 3174, 3179, 3186, 3197, 3197
Zero-point energy: 629 kJ/mol
Entropy at 298.15 K (vibrations below 60 cm^-1 counted as 60): 521.0 J/(mol K)
Rotational constants (GHz): 0.651, 0.314, 0.240